# Geometry (computed, isolated molecules, Å, at the energy minimum)

36
C11H22N2S
C 0.2725 -0.8110 0.2247
C 1.6261 -2.8145 0.7522
H 1.0035 -0.0966 -1.6237
H -0.7589 2.6515 -1.7368
H 2.6435 0.7322 0.8017
C 1.0815 0.2167 -0.5791
C 2.5583 0.2480 -0.1794
H 2.6697 -1.3242 1.9174
H 0.5021 1.9850 0.5401
H 3.6666 -2.6374 1.3493
H 3.0758 0.9034 -0.8853
C -1.9263 1.7266 -0.3731
H -1.4924 -0.8041 -1.0266
N 0.7156 -2.1510 -0.1699
H -5.5599 2.0313 -1.1236
H -4.5158 3.0447 -0.1154
C 3.3062 -1.0834 -0.1119
C 2.8602 -1.9649 1.0530
H 0.4663 -0.6488 1.2972
C -1.2410 -0.7107 0.0326
H -0.0883 -2.7426 -0.3259
C -1.8548 0.5630 0.6088
S -3.2931 1.5517 -1.5648
N -0.7367 1.8045 -1.1895
H -2.8667 0.3660 0.9636
H 1.1454 -3.0829 1.7043
H 1.2614 2.2949 -1.0064
H -4.8058 1.3421 0.3178
H -1.6822 -1.5689 0.5460
H -1.2842 0.8740 1.4885
H 4.3671 -0.8568 0.0101
C -4.6653 2.0396 -0.5058
H 3.1996 -1.6245 -1.0538
H -2.1288 2.6473 0.1936
C 0.5426 1.6454 -0.5044
H 1.9361 -3.7457 0.2747
SMILES: CS[C@H]1CC[C@H]2NCCCC[C@@H]2CN1

36
C11H22N2S
C 2.9486 -2.9385 2.7825
H 0.1640 -2.5949 2.2199
H -0.7967 -0.6698 3.1991
H 3.1185 -3.0039 1.7108
C -0.0656 2.3604 -2.2088
H -0.8504 1.5292 0.3764
H -0.2628 3.0660 -1.3970
H -0.1633 -0.6773 -1.5339
N 1.1242 -1.7633 0.6110
C -2.4557 1.6960 -1.7257
C -1.3791 -0.3913 1.1357
C -0.3243 -0.5022 2.2310
H 1.7598 0.2045 0.6633
H 1.3169 0.7598 -2.5633
H -1.6325 -1.3835 0.7497
H -1.2890 1.0214 -3.3975
N -2.2074 0.5115 -0.9169
H 0.5015 2.9187 -2.9558
H -2.2960 0.0092 1.5763
H 3.9001 -2.8720 3.3040
H 0.5092 -2.3545 0.0703
H 1.6349 1.6871 -1.1226
C -1.0277 0.5239 -0.0412
C 1.3770 -0.5060 -0.0726
H -3.4293 1.5554 -2.1969
H -1.7735 2.7109 -3.4596
H 0.2225 0.4405 2.3164
H -3.0248 0.3540 -0.3423
H 2.1910 -0.6584 -0.7859
C 0.2071 0.1013 -0.8589
S 2.0332 -1.4334 3.1423
C 0.8292 1.2306 -1.7063
C 0.6526 -1.6500 1.9733
C -1.4035 1.9266 -2.7963
H 2.4099 -3.8171 3.1318
H -2.5184 2.6091 -1.1124
SMILES: CS[C@H]1CC[C@@H]2NCCCC[C@H]2CN1

36
C11H22N2S
C -0.6657 3.1889 0.6555
H 2.1677 0.5152 1.1873
C 0.4578 1.0380 0.0451
H -3.1815 1.9725 -0.2335
H -1.5020 0.2054 1.6010
C 1.3215 -0.0152 0.7427
H 3.2911 -4.6263 -2.0754
H 1.0125 1.3686 -0.8503
C -2.0232 2.9355 1.3023
H -1.7610 -0.9713 -1.6934
H -0.7698 3.3267 -0.4289
C -2.7856 1.7318 0.7585
H 2.0434 -0.6714 -1.1822
H -0.0763 -0.6692 -2.0656
C 1.8558 -1.0978 -0.1941
C -0.9024 0.5372 -0.4583
C 2.9974 -3.8642 -1.3579
H -1.2538 1.2749 -1.1883
C 0.9241 -2.2976 -0.3315
H 3.7168 -3.0499 -1.3930
H 2.8167 -1.4631 0.1681
H -1.8429 2.7968 2.3702
H -3.6521 1.5533 1.3989
S 1.3434 -3.3115 -1.8141
H -1.0432 -2.7006 -0.5648
C -0.7893 -0.7725 -1.2400
N -0.4573 -1.9017 -0.3761
H 0.7613 -0.4560 1.5686
H -2.6413 -0.3782 0.4110
H 2.9867 -4.3069 -0.3627
H 1.0566 -2.9602 0.5273
H -0.2711 4.1260 1.0501
N 0.2846 2.1331 0.9957
C -1.9652 0.4475 0.6437
H -2.6436 3.8289 1.1914
H 1.1901 2.5333 1.1927
SMILES: CS[C@H]1CC[C@@H]2NCCCC[C@@H]2CN1

29
C13H14O2
H -0.8035 -1.7114 -0.4595
C 3.7390 0.2102 -1.3807
H -2.9619 -0.7450 3.6283
H 3.3567 0.6917 -0.4906
C -0.5359 -0.7833 -0.9728
H 1.0371 0.6793 -0.8464
C -1.5910 0.2728 -0.7058
H -0.6349 2.8087 3.0937
C 0.8947 -0.3824 -0.6337
H 1.1379 -0.5624 0.4101
C 0.7453 -1.3412 -2.7996
H 4.7143 0.5170 -1.7280
H -2.5474 -0.0859 -1.0872
O -0.5156 -1.0638 -2.3889
C -2.3693 -0.3018 1.6165
C -1.0646 1.6890 1.3159
C -1.7980 1.0565 3.5225
O 1.0072 -1.6396 -3.9271
C -1.6881 0.5701 0.7659
C -1.1189 1.9332 2.6844
C -2.4250 -0.0628 2.9845
H -0.5406 2.3791 0.6668
H 3.4572 -1.1914 -2.9161
C 1.6981 -1.2189 -1.6169
H -1.3279 1.1728 -1.2629
H -2.8680 -1.1691 1.2017
C 3.0488 -0.7264 -2.0272
H 1.7983 -2.2415 -1.2320
H -1.8441 1.2464 4.5852
SMILES: C=C[C@H]1C[C@@H](Cc2ccccc2)OC1=O

20
C8H9ClO2
H -0.9702 -2.2729 -0.1836
H -0.2881 -3.1793 2.0516
C 0.4436 2.2568 -2.3321
H 1.3497 3.2373 -0.7103
C 0.1454 0.2845 -0.2262
H -1.0050 2.2520 -4.0742
O 2.0121 1.2852 0.8137
Cl -2.5516 -3.7345 1.7583
C 1.1352 1.2120 -0.1776
C -1.1177 -1.6866 0.7257
C 0.0045 -0.6835 0.8361
H -1.3617 -2.0268 2.8450
C -0.3281 2.2509 -3.2563
H 1.7724 0.5567 1.4423
H -2.0574 -1.1477 0.5918
O 0.7656 -0.7093 1.8129
C 1.3789 2.2696 -1.2144
H -0.5374 0.2807 -1.0602
H 2.4009 2.1458 -1.5773
C -1.1911 -2.5907 1.9346
SMILES: C#CC/C(O)=C/C(=O)CCCl